Conformers of C=C/C=N/Cl, computed (isolated molecules, atoms numbered as in the SMILES, hydrogens last, ±0.1 kcal/mol)

| conformer | shape | relative energy (kcal/mol) |
| --- | --- | --- |
| 1 | C1-C2-C3-N4 -180° | 0.00 |
| 2 | C1-C2-C3-N4 0° | 3.11 |

9
C=C/C=N/Cl conformer 1, 0.00 kcal/mol
C -0.062 1.636 0.047
C -0.561 0.408 0.218
C 0.220 -0.777 -0.094
N -0.312 -1.928 0.089
Cl 0.744 -3.229 -0.329
H -0.642 2.516 0.278
H 0.941 1.783 -0.329
H -1.562 0.245 0.593
H 1.233 -0.653 -0.473

9
C=C/C=N/Cl conformer 2, 3.11 kcal/mol
C -1.049 -1.123 -0.240
C -0.797 0.181 -0.096
C 0.538 0.744 0.138
N 1.557 -0.027 0.208
Cl 3.029 0.828 0.488
H -2.055 -1.474 -0.411
H -0.253 -1.852 -0.187
H -1.601 0.902 -0.150
H 0.630 1.821 0.249